# Calculated bonds broken and formed (gas phase, 298.15 K, bond dissociation enthalpies in kcal/mol, ±0.5 kcal/mol)

O=[N+]([O-])C=CCF + water (O) -> O=[N+]([O-])C=CCO + hydrogen fluoride (F); broken C-F in O=[N+]([O-])C=CCF 95.2, O-H in water (O) 118.6; formed C-O in O=[N+]([O-])C=CCO 78.1, F-H in hydrogen fluoride (F) 136.3; ΔH 213.8 - 214.4 = -0.6 kcal/mol

Nc1cc(O)ccn1 + bromine (BrBr) -> NBr + Oc1ccnc(Br)c1; broken N-C in Nc1cc(O)ccn1 105.3, Br-Br in bromine (BrBr) 46.0; formed N-Br in NBr 52.1, C-Br in Oc1ccnc(Br)c1 77.5; ΔH 151.3 - 129.6 = 21.7 kcal/mol